# Geometry, calculated (isolated molecules, Å, at the energy minimum)

28
C12H11FO4
C 1.82 -1.95 1.70
O -0.68 3.48 -1.13
H -2.31 -1.83 -0.21
C -1.55 0.13 0.01
C -1.35 -1.31 -0.31
C 0.17 -3.62 2.31
H 2.16 4.28 -2.55
H 1.18 -0.51 0.25
H -0.52 -2.30 -1.76
O -0.88 -1.42 -1.64
H -1.72 -3.47 1.32
O -1.96 2.90 0.59
H -0.09 -4.49 2.90
C -0.37 -1.93 0.67
C 1.09 4.36 -2.41
C 0.65 3.34 -1.41
C -1.30 2.52 -0.32
C -0.73 -3.04 1.43
H -2.03 0.36 0.95
C 1.43 -3.06 2.43
H 0.82 5.35 -2.05
C -1.12 1.13 -0.77
H 2.81 -1.54 1.83
O 1.34 2.51 -0.88
F 2.31 -3.61 3.28
C 0.90 -1.38 0.82
H 0.57 4.19 -3.35
H -0.62 0.93 -1.70

Structure: CC(=O)OC(=O)/C=C/[C@@H](O)c1ccc(F)cc1

28
C12H11FO4
O -2.95 0.32 1.09
H 4.67 -1.84 -0.31
C 1.30 1.35 0.33
O -3.65 -0.87 -0.71
C 3.07 -1.96 -1.72
H 1.24 0.72 2.41
C 1.94 0.19 -0.41
H -6.03 -0.35 0.15
C 0.59 0.84 1.54
O 2.27 2.26 0.83
H -1.07 0.13 2.62
C -1.69 0.60 0.59
C -5.28 0.16 0.74
C 3.73 -1.42 -0.63
C 1.31 -0.37 -1.52
C -3.92 -0.20 0.24
H 0.60 1.85 -0.34
H 3.65 0.10 0.88
C -0.70 0.50 1.67
H 0.36 0.03 -1.86
H 1.40 -1.90 -3.04
H 2.78 2.59 0.08
C 3.15 -0.34 0.03
O -1.50 0.91 -0.55
H -5.41 1.24 0.65
H -5.37 -0.10 1.79
F 3.63 -3.00 -2.36
C 1.87 -1.45 -2.18

Structure: CC(=O)OC(=O)/C=C\[C@@H](O)c1ccc(F)cc1

18
C6H8O4
H 1.41 -0.63 -3.27
O 0.17 0.66 -1.55
C -0.12 -0.15 -0.70
O -0.20 -2.99 -2.56
C -0.50 0.14 0.69
H -0.09 2.41 2.91
H -1.78 2.50 2.41
H 2.15 -2.24 -3.20
H 2.27 -1.10 -1.82
C -0.92 1.83 2.48
H -0.29 2.19 0.40
C -0.54 1.41 1.10
C 0.36 -2.05 -2.10
C 1.64 -1.47 -2.63
O -1.21 0.69 3.27
H -0.75 -0.69 1.34
O -0.15 -1.50 -0.93
H -1.45 0.99 4.14

Structure: CC(=O)OC(=O)/C=C/CO

21
C7H8O6
H 2.88 -1.19 -0.03
H -1.63 -2.82 1.58
H -1.42 1.81 -1.70
C -1.69 -1.08 0.16
H 0.84 3.07 0.44
H 3.54 0.05 -1.09
C -1.18 1.08 -0.94
C 2.15 0.76 0.34
O 2.19 1.53 1.28
H -0.22 1.23 0.99
O -3.55 -2.37 -0.66
O -0.81 -1.09 1.01
O 1.08 0.66 -0.47
H 4.09 -0.05 0.60
C -1.91 -0.04 -0.85
O 0.21 2.81 -0.24
O -2.40 -3.16 1.09
H -2.72 -0.22 -1.53
C -2.66 -2.27 0.14
C 3.25 -0.17 -0.06
C -0.04 1.46 -0.05

Structure: CC(=O)O[C@@H](O)/C=C\C(=O)C(=O)O

23
C8H10O5
H -1.06 -0.99 1.18
H -0.24 1.10 -0.92
C 3.82 -0.63 -2.55
H -3.76 1.72 4.03
H -0.03 -1.23 -2.08
H -3.89 2.47 2.41
O -2.56 -0.27 3.00
H 0.87 -2.80 -0.86
C 2.50 -1.25 -2.21
O 2.13 -2.35 -2.56
C -0.99 -0.04 0.68
C -1.71 1.12 1.26
C 0.44 -0.98 -1.13
H 4.34 -0.35 -1.64
H -2.49 2.80 3.38
H 4.41 -1.32 -3.13
O -1.70 2.24 0.79
O 1.75 -0.44 -1.45
O 0.54 -2.09 -0.31
C -3.22 2.03 3.14
C -0.29 0.13 -0.44
H 3.65 0.29 -3.12
C -2.52 0.85 2.54

Structure: CC(=O)O[C@@H](O)/C=C/C(=O)C(C)=O

23
C8H10O5
C 1.49 -0.98 -0.77
O 3.46 -1.51 1.16
H -1.43 2.94 0.38
C 1.23 -0.84 0.67
H -1.74 3.41 -1.29
C -2.14 1.37 -0.85
O -3.12 0.66 -0.84
C 2.10 -1.10 3.08
O 0.17 -0.48 1.16
C 0.57 -0.82 -1.72
H 1.24 -1.71 3.33
H -2.50 -0.71 -2.45
H 2.51 -1.24 -1.04
O -1.56 -0.80 -2.66
O -0.92 0.94 -1.23
H 2.98 -1.41 3.64
C 2.39 -1.19 1.62
C -0.87 -0.48 -1.50
H -1.29 -0.98 -0.63
C -2.11 2.81 -0.46
H -3.11 3.13 -0.19
H 0.84 -0.95 -2.76
H 1.83 -0.07 3.34

Structure: CC(=O)O[C@@H](O)/C=C\C(=O)C(C)=O